**Calculated bond dissociation enthalpy by substituent (isolated molecules, 298.15 K, ±1.9 kJ/mol)**

{"substituent": "carbamoyl", "molecule": "N#CCCCCC(N)=O", "product": "N#C[CH]CCCC(N)=O + [H]", "bond_dissociation_enthalpy_kj_per_mol": 387}
{"substituent": "cyano", "molecule": "N#CCCCCC#N", "product": "N#C[CH]CCCC#N + [H]", "bond_dissociation_enthalpy_kj_per_mol": 387}
{"substituent": "mercapto", "molecule": "N#CCCCCS", "product": "N#C[CH]CCCS + [H]", "bond_dissociation_enthalpy_kj_per_mol": 387}
{"substituent": "hydroxy", "molecule": "N#CCCCCO", "product": "N#C[CH]CCCO + [H]", "bond_dissociation_enthalpy_kj_per_mol": 388}
{"substituent": "methoxy", "molecule": "COCCCCC#N", "product": "COCCC[CH]C#N + [H]", "bond_dissociation_enthalpy_kj_per_mol": 388}
{"substituent": "chloro", "molecule": "N#CCCCCCl", "product": "N#C[CH]CCCCl + [H]", "bond_dissociation_enthalpy_kj_per_mol": 388}
{"substituent": "amino", "molecule": "N#CCCCCN", "product": "N#C[CH]CCCN + [H]", "bond_dissociation_enthalpy_kj_per_mol": 388}
{"substituent": "bromo", "molecule": "N#CCCCCBr", "product": "N#C[CH]CCCBr + [H]", "bond_dissociation_enthalpy_kj_per_mol": 388}
{"substituent": "fluoro", "molecule": "N#CCCCCF", "product": "N#C[CH]CCCF + [H]", "bond_dissociation_enthalpy_kj_per_mol": 388}
{"substituent": "nitroamino", "molecule": "N#CCCCCN[N+](=O)[O-]", "product": "N#C[CH]CCCN[N+](=O)[O-] + [H]", "bond_dissociation_enthalpy_kj_per_mol": 389}
{"substituent": "hydroperoxy", "molecule": "N#CCCCCOO", "product": "N#C[CH]CCCOO + [H]", "bond_dissociation_enthalpy_kj_per_mol": 389}
{"substituent": "cyclopropyl", "molecule": "N#CCCCCC1CC1", "product": "N#C[CH]CCCC1CC1 + [H]", "bond_dissociation_enthalpy_kj_per_mol": 390}
{"substituent": "nitrosooxy", "molecule": "N#CCCCCON=O", "product": "N#C[CH]CCCON=O + [H]", "bond_dissociation_enthalpy_kj_per_mol": 390}
{"substituent": "nitro", "molecule": "N#CCCCC[N+](=O)[O-]", "product": "N#C[CH]CCC[N+](=O)[O-] + [H]", "bond_dissociation_enthalpy_kj_per_mol": 390}
{"substituent": "H", "molecule": "CCCCC#N", "product": "CCC[CH]C#N + [H]", "bond_dissociation_enthalpy_kj_per_mol": 390}
{"substituent": "phosphonooxy", "molecule": "N#CCCCCOP(=O)(O)O", "product": "N#C[CH]CCCOP(=O)(O)O + [H]", "bond_dissociation_enthalpy_kj_per_mol": 390}
{"substituent": "vinyl", "molecule": "C=CCCCCC#N", "product": "C=CCCC[CH]C#N + [H]", "bond_dissociation_enthalpy_kj_per_mol": 390}
{"substituent": "sulfooxy", "molecule": "N#CCCCCOS(=O)(=O)O", "product": "N#C[CH]CCCOS(=O)(=O)O + [H]", "bond_dissociation_enthalpy_kj_per_mol": 391}
{"substituent": "methoxycarbonyl", "molecule": "COC(=O)CCCCC#N", "product": "COC(=O)CCC[CH]C#N + [H]", "bond_dissociation_enthalpy_kj_per_mol": 391}
{"substituent": "acetoxy", "molecule": "CC(=O)OCCCCC#N", "product": "CC(=O)OCCC[CH]C#N + [H]", "bond_dissociation_enthalpy_kj_per_mol": 395}

{"substituent": "amino", "molecule": "Nc1cc(Cc2ccccc2)[nH]n1", "product": "NC1=N[N]C(Cc2ccccc2)=C1 + [H]", "bond_dissociation_enthalpy_kj_per_mol": 383}
{"substituent": "hydroxy", "molecule": "Oc1cc(Cc2ccccc2)[nH]n1", "product": "OC1=N[N]C(Cc2ccccc2)=C1 + [H]", "bond_dissociation_enthalpy_kj_per_mol": 405}
{"substituent": "cyclopropyl", "molecule": "c1ccc(Cc2cc(C3CC3)n[nH]2)cc1", "product": "C1=C(Cc2ccccc2)[N]N=C1C1CC1 + [H]", "bond_dissociation_enthalpy_kj_per_mol": 420}
{"substituent": "ethynyl", "molecule": "C#Cc1cc(Cc2ccccc2)[nH]n1", "product": "C#CC1=N[N]C(Cc2ccccc2)=C1 + [H]", "bond_dissociation_enthalpy_kj_per_mol": 425}
{"substituent": "ethyl", "molecule": "CCc1cc(Cc2ccccc2)[nH]n1", "product": "CCC1=N[N]C(Cc2ccccc2)=C1 + [H]", "bond_dissociation_enthalpy_kj_per_mol": 429}
{"substituent": "isopropyl", "molecule": "CC(C)c1cc(Cc2ccccc2)[nH]n1", "product": "CC(C)C1=N[N]C(Cc2ccccc2)=C1 + [H]", "bond_dissociation_enthalpy_kj_per_mol": 429}
{"substituent": "tert-butyl", "molecule": "CC(C)(C)c1cc(Cc2ccccc2)[nH]n1", "product": "CC(C)(C)C1=N[N]C(Cc2ccccc2)=C1 + [H]", "bond_dissociation_enthalpy_kj_per_mol": 430}
{"substituent": "allyl", "molecule": "C=CCc1cc(Cc2ccccc2)[nH]n1", "product": "C=CCC1=N[N]C(Cc2ccccc2)=C1 + [H]", "bond_dissociation_enthalpy_kj_per_mol": 431}
{"substituent": "cyanomethyl", "molecule": "N#CCc1cc(Cc2ccccc2)[nH]n1", "product": "N#CCC1=N[N]C(Cc2ccccc2)=C1 + [H]", "bond_dissociation_enthalpy_kj_per_mol": 440}
{"substituent": "H", "molecule": "c1ccc(Cc2ccn[nH]2)cc1", "product": "C1=N[N]C(Cc2ccccc2)=C1 + [H]", "bond_dissociation_enthalpy_kj_per_mol": 444}
{"substituent": "methylsulfonyl", "molecule": "CS(=O)(=O)c1cc(Cc2ccccc2)[nH]n1", "product": "CS(=O)(=O)C1=N[N]C(Cc2ccccc2)=C1 + [H]", "bond_dissociation_enthalpy_kj_per_mol": 450}
{"substituent": "trifluoromethyl", "molecule": "FC(F)(F)c1cc(Cc2ccccc2)[nH]n1", "product": "FC(F)(F)C1=N[N]C(Cc2ccccc2)=C1 + [H]", "bond_dissociation_enthalpy_kj_per_mol": 453}

{"substituent": "benzyl", "molecule": "O=Cc1ccc(Cc2ccccc2)[nH]1", "product": "O=Cc1[c]cc(Cc2ccccc2)[nH]1 + [H]", "bond_dissociation_enthalpy_kj_per_mol": 500}
{"substituent": "aminomethyl", "molecule": "NCc1ccc(C=O)[nH]1", "product": "NCc1c[c]c(C=O)[nH]1 + [H]", "bond_dissociation_enthalpy_kj_per_mol": 500}
{"substituent": "dimethylamino", "molecule": "CN(C)c1ccc(C=O)[nH]1", "product": "CN(C)c1c[c]c(C=O)[nH]1 + [H]", "bond_dissociation_enthalpy_kj_per_mol": 500}
{"substituent": "amino", "molecule": "Nc1ccc(C=O)[nH]1", "product": "Nc1c[c]c(C=O)[nH]1 + [H]", "bond_dissociation_enthalpy_kj_per_mol": 500}
{"substituent": "methoxy", "molecule": "COc1ccc(C=O)[nH]1", "product": "COc1c[c]c(C=O)[nH]1 + [H]", "bond_dissociation_enthalpy_kj_per_mol": 500}
{"substituent": "isopropyl", "molecule": "CC(C)c1ccc(C=O)[nH]1", "product": "CC(C)c1c[c]c(C=O)[nH]1 + [H]", "bond_dissociation_enthalpy_kj_per_mol": 500}
{"substituent": "methylthio", "molecule": "CSc1ccc(C=O)[nH]1", "product": "CSc1c[c]c(C=O)[nH]1 + [H]", "bond_dissociation_enthalpy_kj_per_mol": 500}
{"substituent": "mercapto", "molecule": "O=Cc1ccc(S)[nH]1", "product": "O=Cc1[c]cc(S)[nH]1 + [H]", "bond_dissociation_enthalpy_kj_per_mol": 500}
{"substituent": "hydroxy", "molecule": "O=Cc1ccc(O)[nH]1", "product": "O=Cc1[c]cc(O)[nH]1 + [H]", "bond_dissociation_enthalpy_kj_per_mol": 500}
{"substituent": "hydroxymethyl", "molecule": "O=Cc1ccc(CO)[nH]1", "product": "O=Cc1[c]cc(CO)[nH]1 + [H]", "bond_dissociation_enthalpy_kj_per_mol": 501}
{"substituent": "phenyl", "molecule": "O=Cc1ccc(-c2ccccc2)[nH]1", "product": "O=Cc1[c]cc(-c2ccccc2)[nH]1 + [H]", "bond_dissociation_enthalpy_kj_per_mol": 501}
{"substituent": "bromo", "molecule": "O=Cc1ccc(Br)[nH]1", "product": "O=Cc1[c]cc(Br)[nH]1 + [H]", "bond_dissociation_enthalpy_kj_per_mol": 501}
{"substituent": "acetyl", "molecule": "CC(=O)c1ccc(C=O)[nH]1", "product": "CC(=O)c1c[c]c(C=O)[nH]1 + [H]", "bond_dissociation_enthalpy_kj_per_mol": 501}
{"substituent": "vinyl", "molecule": "C=Cc1ccc(C=O)[nH]1", "product": "C=Cc1c[c]c(C=O)[nH]1 + [H]", "bond_dissociation_enthalpy_kj_per_mol": 501}
{"substituent": "methoxycarbonyl", "molecule": "COC(=O)c1ccc(C=O)[nH]1", "product": "COC(=O)c1c[c]c(C=O)[nH]1 + [H]", "bond_dissociation_enthalpy_kj_per_mol": 501}
{"substituent": "acetoxy", "molecule": "CC(=O)Oc1ccc(C=O)[nH]1", "product": "CC(=O)Oc1c[c]c(C=O)[nH]1 + [H]", "bond_dissociation_enthalpy_kj_per_mol": 502}
{"substituent": "formyl", "molecule": "O=Cc1ccc(C=O)[nH]1", "product": "O=Cc1[c]cc(C=O)[nH]1 + [H]", "bond_dissociation_enthalpy_kj_per_mol": 502}
{"substituent": "methylsulfonyl", "molecule": "CS(=O)(=O)c1ccc(C=O)[nH]1", "product": "CS(=O)(=O)c1c[c]c(C=O)[nH]1 + [H]", "bond_dissociation_enthalpy_kj_per_mol": 502}
{"substituent": "trifluoromethyl", "molecule": "O=Cc1ccc(C(F)(F)F)[nH]1", "product": "O=Cc1[c]cc(C(F)(F)F)[nH]1 + [H]", "bond_dissociation_enthalpy_kj_per_mol": 503}
{"substituent": "nitro", "molecule": "O=Cc1ccc([N+](=O)[O-])[nH]1", "product": "O=Cc1[c]cc([N+](=O)[O-])[nH]1 + [H]", "bond_dissociation_enthalpy_kj_per_mol": 504}